**Dog cut from silver chloride, Ag32Cl32, calculated**

Root-mean-square spreads of the atoms along three axes (Å): as cut 6.6 × 3.5 × 2.1, relaxed 4.7 × 2.7 × 2.2

Energy released: 18.1 eV, ±2%